A distorted molecule, calculated positions (Å), relaxed positions (Å), forces (kcal/mol/Å, ±0.2) and work on the way back, half of force times distance (kcal/mol). Atoms in the order of the SMILES, hydrogens last

# CC(=O)O[C@H](CCC#N)[S@@](C)=O

atom x y z x0 y0 z0 Fx Fy Fz work
C1 -2.622 0.427 1.077 -2.603 0.400 1.073 25.1 -42.2 -12.0 0.8
C2 -1.335 -0.425 1.037 -1.361 -0.429 1.059 -11.7 -11.9 42.2 0.6
O3 -0.999 -1.264 1.866 -1.046 -1.268 1.858 -15.4 27.0 -30.1 0.4
O4 -0.529 -0.082 0.011 -0.572 -0.096 -0.005 -35.2 10.6 -4.9 0.7
C5 0.660 -0.756 -0.070 0.677 -0.767 -0.067 43.3 -15.5 1.3 0.5
C6 1.744 -0.022 0.728 1.749 -0.035 0.729 3.8 -22.7 -7.2 0.2
C7 1.747 1.460 0.461 1.759 1.486 0.514 -1.7 15.4 98.5 2.8
C8 0.640 2.145 1.211 0.675 2.158 1.229 -0.2 6.8 3.1 0.1
N9 -0.188 2.690 1.827 -0.176 2.675 1.816 17.4 -13.2 -14.1 0.3
S10 1.168 -0.933 -1.812 1.200 -0.937 -1.806 16.7 1.4 0.1 0.3
C11 -0.390 -1.560 -2.426 -0.361 -1.555 -2.432 3.5 25.1 -10.3 0.1
O12 1.453 0.408 -2.401 1.396 0.415 -2.381 -10.6 -10.2 4.5 0.3
H13 -3.058 0.452 0.084 -3.035 0.451 0.077 -2.0 0.8 -1.5 0.0
H14 -2.314 1.407 1.347 -2.327 1.410 1.375 1.2 19.6 9.2 0.2
H15 -3.293 -0.044 1.787 -3.307 -0.019 1.782 -0.4 5.5 1.5 0.1
H16 0.628 -1.790 0.304 0.571 -1.790 0.301 -9.4 4.6 -3.2 0.3
H17 2.724 -0.421 0.450 2.721 -0.436 0.440 -2.6 -1.4 -2.4 0.0
H18 1.609 -0.289 1.785 1.604 -0.260 1.785 -1.4 9.4 -5.3 0.1
H19 2.683 1.882 0.862 2.698 1.893 0.887 -8.4 -1.6 -3.4 -0.1
H20 1.682 1.717 -0.514 1.687 1.721 -0.547 -5.5 11.9 -72.5 1.2
H21 -1.149 -0.784 -2.335 -1.114 -0.782 -2.305 -1.2 -4.1 3.8 0.0
H22 -0.212 -1.751 -3.472 -0.203 -1.770 -3.485 0.6 -2.9 -7.3 0.1
H23 -0.625 -2.473 -1.925 -0.632 -2.465 -1.898 -5.8 -12.1 10.1 0.1

Sum of the work: 9.1 kcal/mol. Energy above the relaxed shape: 8.8 kcal/mol